Reaction energies (calculated, gas phase, 298.15 K, ±3 kJ/mol)

| reaction | type | heat of reaction (kJ/mol) |
| --- | --- | --- |
| CC(=O)C1CC(CO)C(=O)O1 + NO = CC(=NO)C1CC(CO)C(=O)O1 + O | oxime formation | -50.2 |
| CC(=O)C1CC(CO)C(=O)O1 + CN = CN=C(C)C1CC(CO)C(=O)O1 + O | imine formation with methylamine | -8.2 |
| CC(=O)C1CC(CO)C(=O)O1 + ClCl = CC(=O)C1(Cl)CC(CO)C(=O)O1 + Cl | chlorination of a saturated carbon | -127.8 |
| CC(=O)C1CC(CO)C(=O)O1 + CO = COC(C)(O)C1CC(CO)C(=O)O1 | addition of methanol to the carbonyl group | -48.3 |
| C=Cc1cccc(S)c1C=C + O[N+](=O)[O-] = C=Cc1ccc([N+](=O)[O-])c(S)c1C=C + O | nitration of the aromatic ring with nitric acid | -112.8 |
| C=Cc1cccc(S)c1C=C + O = C=Cc1c(S)cccc1C(C)O | addition of water to the C=C bond | -38.8 |
| C=Cc1cccc(S)c1C=C + Br = C=Cc1c(S)cccc1C(C)Br | addition of hydrogen bromide to the C=C bond | -68.9 |
| C=Cc1cccc(S)c1C=C + [H][H] = C=Cc1cccc(S)c1CC | hydrogenation of the C=C bond | -123.4 |
| CNC1CC(P(C)C)CC(CN)Cc2nnsc21 + ClCl = CNC1CC(P(C)C)C(Cl)C(CN)Cc2nnsc21 + Cl | chlorination of a saturated carbon | -126.8 |
| CNC1CC(P(C)C)CC(CN)Cc2nnsc21 + C = CN + CNC1CC(P(C)C)CC(C)Cc2nnsc21 | exchange of groups with methane | 24.7 |
| CNC1CC(P(C)C)CC(CN)Cc2nnsc21 + ClCl = CP(C)C1CC(CN)Cc2nnsc2C(NCCl)C1 + Cl | chlorination of a saturated carbon | -136.6 |
| Sc1cccc(C2CC2)n1 + ClCl = Sc1cc(Cl)cc(C2CC2)n1 + Cl | chlorination of the aromatic ring | -115.6 |
| Sc1cccc(C2CC2)n1 + O[N+](=O)[O-] = O=[N+]([O-])c1ccc(S)nc1C1CC1 + O | nitration of the aromatic ring with nitric acid | -108.1 |
| Sc1cccc(C2CC2)n1 + [H][H] = CC(C)c1cccc(S)n1 | opening of the three-membered ring with hydrogen | -148.8 |
| Sc1cccc(C2CC2)n1 + ClCl = Sc1cccc(C2CC2Cl)n1 + Cl | chlorination of a saturated carbon | -118.2 |
| CN(C)c1cnc([N+](=O)[O-])nc1 + O[N+](=O)[O-] = CN(C)c1cnc([N+](=O)[O-])nc1[N+](=O)[O-] + O | nitration of the aromatic ring with nitric acid | -88.0 |
| CN(C)c1cnc([N+](=O)[O-])nc1 + ClCl = CN(CCl)c1cnc([N+](=O)[O-])nc1 + Cl | chlorination of a saturated carbon | -129.9 |
| CN(C)c1cnc([N+](=O)[O-])nc1 + ClCl = CN(C)c1cnc([N+](=O)[O-])nc1Cl + Cl | chlorination of the aromatic ring | -112.7 |
| CN(C)c1cnc([N+](=O)[O-])nc1 + 3 [H][H] = CN(C)c1cnc(N)nc1 + 2 O | reduction of the nitro group with hydrogen | -509.4 |
| COP(=O)(O)OCc1ccncc1 + C = COP(=O)(O)OC + Cc1ccncc1 | exchange of groups with methane | 15.1 |
| COP(=O)(O)OCc1ccncc1 + ClCl = COP(=O)(O)OCc1ccncc1Cl + Cl | chlorination of the aromatic ring | -120.4 |
| COP(=O)(O)OCc1ccncc1 + ClCl = COP(=O)(O)OC(Cl)c1ccncc1 + Cl | chlorination of a saturated carbon | -119.2 |
| COP(=O)(O)OCc1ccncc1 + ClCl = O=P(O)(OCCl)OCc1ccncc1 + Cl | chlorination of a saturated carbon | -114.1 |
| CC(=O)c1cc[nH]n1 + O[N+](=O)[O-] = CC(=O)c1cc([N+](=O)[O-])[nH]n1 + O | nitration of the aromatic ring with nitric acid | -104.4 |
| CC(=O)c1cc[nH]n1 + NO = CC(=NO)c1cc[nH]n1 + O | oxime formation | -45.2 |
| CC(=O)c1cc[nH]n1 + [H][H] = CC(O)c1cc[nH]n1 | hydrogenation of the C=O bond | -50.1 |
| CC(=O)c1cc[nH]n1 + ClCl = CC(=O)c1n[nH]cc1Cl + Cl | chlorination of the aromatic ring | -97.0 |
| C=CC=C(CC(=O)O)C(=O)c1ccncc1 + O = C=CCC(O)(CC(=O)O)C(=O)c1ccncc1 | addition of water to the C=C bond | -25.0 |
| C=CC=C(CC(=O)O)C(=O)c1ccncc1 + BrBr = C=CC(Br)C(Br)(CC(=O)O)C(=O)c1ccncc1 | addition of bromine to the C=C bond | -62.0 |
| C=CC=C(CC(=O)O)C(=O)c1ccncc1 + CO = C=CC=C(CC(=O)O)C(O)(OC)c1ccncc1 | addition of methanol to the carbonyl group | -37.1 |
| C=CC=C(CC(=O)O)C(=O)c1ccncc1 + C=C = O=C(O)CC1(C(=O)c2ccncc2)C=CCCC1 | Diels-Alder reaction with ethylene | -153.1 |
| C#CCSCC(C)C + [H][H] = C=CCSCC(C)C | hydrogenation of the C#C bond to C=C | -176.5 |
| C#CCSCC(C)C + OO = C#CCS(=O)CC(C)C + O | oxidation of the sulfur atom with hydrogen peroxide | -215.9 |
| C#CCSCC(C)C + C = C#CCSCCC + CC | exchange of groups with methane | 19.1 |
| C#CCSCC(C)C + C = C#CC + CSCC(C)C | exchange of groups with methane | 6.9 |
| C(Cc1nnn[nH]1)CC1CN1 + ClCl = ClC1NC1CCCc1nnn[nH]1 + Cl | chlorination of a saturated carbon | -107.9 |
| C(Cc1nnn[nH]1)CC1CN1 + C = CC1CN1 + CCCc1nnn[nH]1 | exchange of groups with methane | 33.4 |
| C(Cc1nnn[nH]1)CC1CN1 + ClCl = ClC(CCc1nnn[nH]1)C1CN1 + Cl | chlorination of a saturated carbon | -118.1 |
| C(Cc1nnn[nH]1)CC1CN1 + C = CCCC1CN1 + Cc1nnn[nH]1 | exchange of groups with methane | 32.4 |
| CCCC(C)(C)C#N + O = CCCC(C)(C)C(N)=O | addition of water to the C≡N bond | -66.2 |
| CCCC(C)(C)C#N + ClCl = CCCC(C)(C#N)CCl + Cl | chlorination of a saturated carbon | -114.0 |
| CCCC(C)(C)C#N + ClCl = CC(C)(C#N)CCCCl + Cl | chlorination of a saturated carbon | -120.7 |
| CCCC(C)(C)C#N + C = CC + CCCC(C)C#N | exchange of groups with methane | 18.6 |
| C#CC(C)(C)CC(C)(C)C + [H][H] = C=CC(C)(C)CC(C)(C)C | hydrogenation of the C#C bond to C=C | -166.0 |
| C#CC(C)(C)CC(C)(C)C + C = C#CC(C)(C)CC(C)C + CC | exchange of groups with methane | 8.8 |
| C#CC(C)(C)CC(C)(C)C + ClCl = C#CC(C)(CCl)CC(C)(C)C + Cl | chlorination of a saturated carbon | -118.1 |
| C#CC(C)(C)CC(C)(C)C + ClCl = C#CC(C)(C)C(Cl)C(C)(C)C + Cl | chlorination of a saturated carbon | -116.9 |